Conformers, calculated (isolated molecules, atoms numbered as in the SMILES, hydrogens last, ±0.4 kJ/mol)

C=C[C@H](CO)C[C@H](O)C=C:

conformer	shape	energy above the lowest (kJ/mol)
1	C1-C2-C3-C4 102°; C2-C3-C4-O5 -65°; C3-C4-O5-H17 54°; C2-C3-C6-C7 -68°; C3-C6-C7-O8 -61°	0.0
2	C1-C2-C3-C4 -109°; C2-C3-C4-O5 62°; C3-C4-O5-H17 -47°; C2-C3-C6-C7 -66°; C3-C6-C7-O8 -58°	2.3
3	C1-C2-C3-C4 -118°; C2-C3-C4-O5 176°; C3-C4-O5-H17 70°; C2-C3-C6-C7 -62°; C3-C6-C7-O8 -60°	4.0
4	C1-C2-C3-C4 -124°; C2-C3-C4-O5 62°; C3-C4-O5-H17 -180°; C2-C3-C6-C7 -66°; C3-C6-C7-O8 -62°	5.2
5	C1-C2-C3-C4 -120°; C2-C3-C4-O5 -69°; C3-C4-O5-H17 173°; C2-C3-C6-C7 179°; C3-C6-C7-O8 180°	6.9

C=C[C@H](CO)C[C@@H](O)C=C:

conformer	shape	energy above the lowest (kJ/mol)
1	C1-C2-C3-C4 -120°; C2-C3-C4-O5 163°; C3-C4-O5-H17 -177°; C2-C3-C6-C7 176°; C3-C6-C7-O8 51°; hydrogen bond O8-H···O5 2.02 Å	0.0
2	C1-C2-C3-C4 -107°; C2-C3-C4-O5 60°; C3-C4-O5-H17 -46°; C2-C3-C6-C7 -177°; C3-C6-C7-O8 56°	0.7
3	C1-C2-C3-C4 8°; C2-C3-C4-O5 -59°; C3-C4-O5-H17 -65°; C2-C3-C6-C7 67°; C3-C6-C7-O8 77°; hydrogen bond O5-H···O8 1.83 Å	2.5
4	C1-C2-C3-C4 -121°; C2-C3-C4-O5 56°; C3-C4-O5-H17 51°; C2-C3-C6-C7 -64°; C3-C6-C7-O8 175°	3.1
5	C1-C2-C3-C4 -116°; C2-C3-C4-O5 -61°; C3-C4-O5-H17 -73°; C2-C3-C6-C7 -59°; C3-C6-C7-O8 178°	6.1

C=C(C)/C=C/C=C/C=C/C=O:

conformer	shape	energy above the lowest (kJ/mol)
1	C1-C2-C4-C5 -180°; C4-C5-C6-C7 -180°; C6-C7-C8-C9 -180°; C8-C9-C10-O11 -180°	0.0
2	C1-C2-C4-C5 179°; C4-C5-C6-C7 -180°; C6-C7-C8-C9 -179°; C8-C9-C10-O11 1°	7.5
3	C1-C2-C4-C5 -180°; C4-C5-C6-C7 180°; C6-C7-C8-C9 -13°; C8-C9-C10-O11 -179°	12.6
4	C1-C2-C4-C5 -31°; C4-C5-C6-C7 179°; C6-C7-C8-C9 -180°; C8-C9-C10-O11 180°	13.4
5	C1-C2-C4-C5 180°; C4-C5-C6-C7 19°; C6-C7-C8-C9 -180°; C8-C9-C10-O11 -180°	13.5